Calculated reaction energies (isolated molecules, 298.15 K, machine-learned potential, ±3 kJ/mol)

reaction	heat of reaction (kJ/mol)
CS(=O)(=O)COC(=N)CF + hydrogen, [H][H] -> CS(=O)(=O)COC(N)CF	-76
CC=Cc1cccc(N)c1 + 1,3-butadiene, C=CC=C -> CC1CC=CCC1c1cccc(N)c1	-156
CN(C=CS(C)(=O)=O)CCO + water, O -> CN(CCO)CC(O)S(C)(=O)=O	-8